Conformers (calculated, isolated molecules, atoms numbered as in the SMILES, hydrogens last, ±0.004 eV)

**C[C@@H](OO)C(F)(F)F**

conformer: shape | relative energy (eV)
1: C1-C2-O3-O4 -154°; C2-O3-O4-H13 -96°; C1-C2-C5-F6 -54° | 0.000
2: C1-C2-O3-O4 54°; C2-O3-O4-H13 108°; C1-C2-C5-F6 66° | 0.049
3: C1-C2-O3-O4 -70°; C2-O3-O4-H13 -124°; C1-C2-C5-F6 59° | 0.078
4: C1-C2-O3-O4 56°; C2-O3-O4-H13 -124°; C1-C2-C5-F6 64° | 0.092

**CC(=O)Oc1cccc(/C=C\CCO)c1**

1: C1-C2-O4-C5 178°; C2-O4-C5-C6 133°; C8-C9-C10-C11 -134°; C10-C11-C12-C13 -106°; C11-C12-C13-O14 175°; hydrogen bond O14-H···O3 2.12 Å | 0.000
2: C1-C2-O4-C5 180°; C2-O4-C5-C6 -109°; C8-C9-C10-C11 41°; C10-C11-C12-C13 -111°; C11-C12-C13-O14 62° | 0.103
3: C1-C2-O4-C5 179°; C2-O4-C5-C6 -127°; C8-C9-C10-C11 143°; C10-C11-C12-C13 -139°; C11-C12-C13-O14 -61° | 0.125
4: C1-C2-O4-C5 -180°; C2-O4-C5-C6 123°; C8-C9-C10-C11 45°; C10-C11-C12-C13 118°; C11-C12-C13-O14 -65° | 0.140
5: C1-C2-O4-C5 179°; C2-O4-C5-C6 101°; C8-C9-C10-C11 -49°; C10-C11-C12-C13 -129°; C11-C12-C13-O14 58° | 0.177

**C#C[C@H]1CC[C@@H](Cl)CC1**

1: C2 on C3 axial; Cl7 on C6 equatorial | 0.000
2: C2 on C3 equatorial; Cl7 on C6 axial | 0.009
3: differs in other angles | 0.271
4: differs in other angles | 0.288

**C=CCCC(=O)OC(=O)CC=O**

1: C1-C2-C3-C4 -118°; C2-C3-C4-C5 -177°; C3-C4-C5-O6 5°; C4-C5-O7-C8 -158°; C5-O7-C8-O9 -161° | 0.000
2: C1-C2-C3-C4 -2°; C2-C3-C4-C5 -71°; C3-C4-C5-O6 -28°; C4-C5-O7-C8 157°; C5-O7-C8-O9 159° | 0.012
3: C1-C2-C3-C4 112°; C2-C3-C4-C5 -59°; C3-C4-C5-O6 126°; C4-C5-O7-C8 -162°; C5-O7-C8-O9 -160° | 0.013
4: C1-C2-C3-C4 -114°; C2-C3-C4-C5 62°; C3-C4-C5-O6 65°; C4-C5-O7-C8 168°; C5-O7-C8-O9 139° | 0.032
5: C1-C2-C3-C4 124°; C2-C3-C4-C5 -72°; C3-C4-C5-O6 88°; C4-C5-O7-C8 167°; C5-O7-C8-O9 160° | 0.034

**CC(=O)C/C=C/OCOc1ccccc1**

1: C1-C2-C4-C5 175°; C2-C4-C5-C6 -121°; C5-C6-O7-C8 -9°; C6-O7-C8-O9 72°; O7-C8-O9-C10 73° | 0.000
2: C1-C2-C4-C5 -67°; C2-C4-C5-C6 118°; C5-C6-O7-C8 -4°; C6-O7-C8-O9 67°; O7-C8-O9-C10 69° | 0.002
3: C1-C2-C4-C5 44°; C2-C4-C5-C6 107°; C5-C6-O7-C8 -7°; C6-O7-C8-O9 68°; O7-C8-O9-C10 73° | 0.010
4: C1-C2-C4-C5 46°; C2-C4-C5-C6 108°; C5-C6-O7-C8 -8°; C6-O7-C8-O9 69°; O7-C8-O9-C10 73° | 0.011
5: C1-C2-C4-C5 -177°; C2-C4-C5-C6 124°; C5-C6-O7-C8 -176°; C6-O7-C8-O9 66°; O7-C8-O9-C10 73° | 0.044

**NCC[C@@H](O)[C@H](O)F**

1: H9-N1-C2-C3 161°; N1-C2-C3-C4 -85°; C2-C3-C4-O5 -77°; C3-C4-O5-H16 92°; C3-C4-C6-O7 41°; hydrogen bond O7-H···N1 1.81 Å | 0.000
2: H9-N1-C2-C3 70°; N1-C2-C3-C4 62°; C2-C3-C4-O5 -58°; C3-C4-O5-H16 34°; C3-C4-C6-O7 -164°; hydrogen bond O5-H···N1 1.89 Å; hydrogen bond O7-H···O5 2.03 Å | 0.054
3: H9-N1-C2-C3 -176°; N1-C2-C3-C4 173°; C2-C3-C4-O5 -55°; C3-C4-O5-H16 -164°; C3-C4-C6-O7 -75°; hydrogen bond O7-H···O5 2.15 Å | 0.136
4: H9-N1-C2-C3 76°; N1-C2-C3-C4 89°; C2-C3-C4-O5 -171°; C3-C4-O5-H16 -172°; C3-C4-C6-O7 -63°; hydrogen bond O7-H···O5 2.25 Å | 0.154
5: H9-N1-C2-C3 85°; N1-C2-C3-C4 -77°; C2-C3-C4-O5 -60°; C3-C4-O5-H16 -68°; C3-C4-C6-O7 -86°; hydrogen bond N1-H···O7 2.18 Å; hydrogen bond O7-H···O5 2.02 Å | 0.165